## Reaction energies (computed, isolated molecules, 298.15 K, machine-learned potential, ±0.03 eV)

reaction: type; reaction enthalpy (eV); ΔG (eV)
O=C1CCC(Br)CC1S + [H][H] ⇌ OC1CCC(Br)CC1S: hydrogenation of the C=O bond; -0.792; -0.386
O=C1CCC(Br)CC1S + O ⇌ OC1(O)CCC(Br)CC1S: hydration of the carbonyl group; -0.470; 0.067